## Conformers, calculated (isolated molecules, atoms numbered as in the SMILES, hydrogens last, ±0.4 kJ/mol)

### O=C/N=C\C=C\C(=O)O

conformer: shape | energy above the lowest (kJ/mol)
- 1: O1-C2-N3-C4 70°; N3-C4-C5-C6 179°; C5-C6-C7-O8 3°; C6-C7-O9-H14 180° | 0.0
- 2: O1-C2-N3-C4 -68°; N3-C4-C5-C6 -179°; C5-C6-C7-O8 179°; C6-C7-O9-H14 179° | 0.3
- 3: O1-C2-N3-C4 -80°; N3-C4-C5-C6 -24°; C5-C6-C7-O8 -1°; C6-C7-O9-H14 179° | 14.3
- 4: O1-C2-N3-C4 61°; N3-C4-C5-C6 -180°; C5-C6-C7-O8 155°; C6-C7-O9-H14 -8° | 24.5
- 5: O1-C2-N3-C4 69°; N3-C4-C5-C6 179°; C5-C6-C7-O8 5°; C6-C7-O9-H14 1° | 25.0

14
O=C/N=C\C=C\C(=O)O conformer 1, 0.0 kJ/mol
O -0.65 -2.76 1.67
C 0.03 -1.96 2.26
N 1.23 -1.43 1.78
C 1.27 -0.62 0.80
C 0.12 -0.06 0.10
C 0.29 0.80 -0.91
C -0.88 1.37 -1.61
O -2.04 1.18 -1.32
O -0.50 2.16 -2.63
H -0.19 -1.64 3.29
H 2.25 -0.29 0.46
H -0.88 -0.35 0.39
H 1.27 1.11 -1.24
H -1.31 2.49 -3.04

14
O=C/N=C\C=C\C(=O)O conformer 2, 0.3 kJ/mol
O -0.19 2.75 -1.46
C -0.26 1.81 -2.21
N -1.20 0.78 -2.10
C -1.17 -0.05 -1.14
C -0.17 -0.11 -0.07
C -0.25 -1.05 0.87
C 0.71 -1.18 1.99
O 0.62 -2.02 2.85
O 1.70 -0.27 1.95
H 0.35 1.73 -3.12
H -1.96 -0.80 -1.10
H 0.62 0.62 -0.06
H -1.05 -1.78 0.88
H 2.26 -0.44 2.72

14
O=C/N=C\C=C\C(=O)O conformer 3, 14.3 kJ/mol
O 0.91 2.36 -1.34
C 0.15 2.40 -0.40
N 0.54 2.19 0.92
C 0.72 1.06 1.47
C 0.52 -0.28 0.89
C -0.30 -0.58 -0.12
C -0.43 -1.98 -0.58
O 0.17 -2.92 -0.12
O -1.31 -2.09 -1.59
H -0.89 2.72 -0.49
H 1.08 1.07 2.49
H 1.06 -1.10 1.36
H -0.90 0.16 -0.64
H -1.33 -3.02 -1.84

14
O=C/N=C\C=C\C(=O)O conformer 4, 24.5 kJ/mol
O -1.09 0.71 -2.63
C -1.22 -0.48 -2.45
N -0.20 -1.34 -2.04
C 0.41 -1.17 -0.93
C 0.10 -0.16 0.08
C 0.82 -0.08 1.21
C 0.57 0.87 2.32
O 0.93 0.64 3.44
O -0.09 2.01 2.03
H -2.16 -1.01 -2.67
H 1.23 -1.84 -0.70
H -0.72 0.52 -0.12
H 1.62 -0.79 1.40
H -0.20 2.11 1.07

### O=C/N=C/C=C/CC(=O)O

- 1: O1-C2-N3-C4 46°; N3-C4-C5-C6 -179°; C5-C6-C7-C8 -133°; C6-C7-C8-O9 -13°; C7-C8-O10-H17 178° | 0.0
- 2: O1-C2-N3-C4 46°; N3-C4-C5-C6 -180°; C5-C6-C7-C8 -120°; C6-C7-C8-O9 128°; C7-C8-O10-H17 -180° | 2.5
- 3: O1-C2-N3-C4 -45°; N3-C4-C5-C6 179°; C5-C6-C7-C8 120°; C6-C7-C8-O9 123°; C7-C8-O10-H17 -179° | 5.6
- 4: O1-C2-N3-C4 45°; N3-C4-C5-C6 179°; C5-C6-C7-C8 -5°; C6-C7-C8-O9 -26°; C7-C8-O10-H17 177° | 7.1
- 5: O1-C2-N3-C4 178°; N3-C4-C5-C6 179°; C5-C6-C7-C8 -5°; C6-C7-C8-O9 -24°; C7-C8-O10-H17 177° | 13.1

17
O=C/N=C/C=C/CC(=O)O conformer 1, 0.0 kJ/mol
O -1.09 -3.36 2.97
C -0.78 -2.28 3.40
N -0.00 -1.33 2.70
C -0.32 -1.13 1.48
C 0.44 -0.24 0.63
C 0.10 -0.02 -0.64
C 0.86 0.87 -1.56
C -0.03 1.81 -2.32
O -1.23 1.74 -2.39
O 0.69 2.76 -2.96
H -1.04 -1.95 4.41
H -1.19 -1.62 1.04
H 1.31 0.24 1.08
H -0.78 -0.50 -1.04
H 1.63 1.44 -1.04
H 1.39 0.27 -2.32
H 0.06 3.31 -3.44

17
O=C/N=C/C=C/CC(=O)O conformer 2, 2.5 kJ/mol
O 1.89 3.71 -1.74
C 0.72 3.73 -1.44
N -0.11 2.60 -1.36
C 0.38 1.58 -0.75
C -0.35 0.33 -0.67
C 0.17 -0.72 -0.02
C -0.52 -2.04 0.09
C -0.78 -2.44 1.52
O -1.84 -2.77 1.97
O 0.35 -2.40 2.26
H 0.18 4.67 -1.24
H 1.36 1.63 -0.28
H -1.31 0.29 -1.15
H 1.14 -0.64 0.45
H 0.11 -2.82 -0.35
H -1.48 -2.04 -0.43
H 0.10 -2.67 3.15

17
O=C/N=C/C=C/CC(=O)O conformer 3, 5.6 kJ/mol
O 3.51 -1.65 2.30
C 3.39 -1.87 1.12
N 2.66 -1.07 0.23
C 1.51 -0.67 0.64
C 0.69 0.22 -0.16
C -0.51 0.62 0.25
C -1.40 1.55 -0.52
C -2.73 0.91 -0.87
O -3.81 1.35 -0.57
O -2.56 -0.22 -1.58
H 3.88 -2.72 0.63
H 1.11 -0.99 1.60
H 1.10 0.55 -1.11
H -0.89 0.27 1.21
H -1.62 2.44 0.06
H -0.91 1.84 -1.45
H -3.44 -0.56 -1.77

17
O=C/N=C/C=C/CC(=O)O conformer 4, 7.1 kJ/mol
O -1.54 3.96 -1.56
C -1.86 2.92 -2.08
N -1.22 1.69 -1.88
C -0.94 1.40 -0.66
C -0.21 0.19 -0.31
C 0.07 -0.06 0.97
C 0.84 -1.21 1.54
C 1.30 -2.28 0.59
O 0.79 -2.58 -0.46
O 2.36 -2.94 1.09
H -2.67 2.86 -2.82
H -1.25 2.05 0.16
H 0.08 -0.47 -1.12
H -0.28 0.65 1.71
H 1.72 -0.83 2.07
H 0.24 -1.71 2.30
H 2.57 -3.64 0.46